Conformers of COC(=O)c1cc(F)cc(CO)c1 (calculated, isolated molecules, atoms numbered as in the SMILES, hydrogens last, ±0.1 kcal/mol)

conformer	shape	relative energy (kcal/mol)
1	C1-O2-C3-O4 0°; O2-C3-C5-C6 -3°; C9-C10-C11-O12 -37°; C10-C11-O12-H21 -63°	0.00
2	C1-O2-C3-O4 0°; O2-C3-C5-C6 -179°; C9-C10-C11-O12 -146°; C10-C11-O12-H21 61°	0.39
3	C1-O2-C3-O4 0°; O2-C3-C5-C6 -2°; C9-C10-C11-O12 -2°; C10-C11-O12-H21 180°	0.44
4	C1-O2-C3-O4 0°; O2-C3-C5-C6 -179°; C9-C10-C11-O12 11°; C10-C11-O12-H21 -176°	0.67